Calculated enthalpies of isomers (isolated molecules, 298.15 K, from a machine-learned potential, ±1.3 kJ/mol)

**C5H6ClNO**

isomer,relative enthalpy (kJ/mol)
N#C[C@H]1CO[C@H](Cl)C1,0.0
N#C[C@H]1C[C@H](Cl)CO1,25.2
C=C[C@H]1C(=O)N[C@@H]1Cl,36.0
C=C[C@H]1NC(=O)[C@@H]1Cl,48.0
CC#C[C@H](CCl)N=O,332.4

**C12H12N2O2**

isomer,relative enthalpy (kJ/mol)
CC(=O)N[C@H](O)/C=C/c1ccc(C#N)cc1,0.0
CC(=O)N[C@H](O)/C=C\c1ccc(C#N)cc1,9.4